# Acidities, computed (isolated molecules, 298.15 K, machine-learned potential, ±0.02 eV)

## O=Cc1ccc(C(=O)O)o1

ion formed: atom | deprotonation enthalpy (eV)
O=Cc1ccc(C(=O)[O-])o1: O | 14.297

## O=Cc1ccc(OP(=O)(O)O)o1

O=Cc1ccc(OP(=O)([O-])O)o1: O | 13.448

## O=Cc1ccc(P(=O)(O)O)o1

O=Cc1ccc(P(=O)([O-])O)o1: O | 13.781